# Reaction thermochemistry, calculated (isolated molecules, 298.15 K, machine-learned potential, ±4 kJ/mol)

reaction: type; heat of reaction (kJ/mol); Gibbs energy of reaction (kJ/mol)
- CC + O=CNc1ccc2cc(C=O)oc2c1 -> CC(=O)Nc1ccc2cc(C=O)oc2c1 + C: reverse of the exchange of groups with methane; -37; -36
- CCP(C)c1ccc(NN)cc1 + O=COC[N+](=O)[O-] -> CP(CC(=O)OC[N+](=O)[O-])c1ccc(NN)cc1 + C: reverse of the exchange of groups with methane; -57; -42
- CC(C)C(Cl)NC(=O)C(N)C#N + Cl -> CC(C)CNC(=O)C(N)C#N + ClCl: reverse of the chlorination of a saturated carbon; 128; 124